Reaction energies (calculated, gas phase, 298.15 K, ±1 kcal/mol)

reaction: type; heat of reaction (kcal/mol); Gibbs energy of reaction (kcal/mol)
- CC[Si](CCl)(c1cnnnc1S)C(O)CO + nitric acid, O[N+](=O)[O-] -> CC[Si](CCl)(c1c(S)nnnc1[N+](=O)[O-])C(O)CO + water, O: nitration of the aromatic ring with nitric acid; -21.9; -20.0